Distorted molecules, calculated forces (kcal/mol/Å, ±0.2) and positions (Å). Atoms in the order of the SMILES, hydrogens last

c1cc(N2CCCO2)ccn1

Energy above the relaxed shape: 63.4 kcal/mol

atom Fx Fy Fz x y z
C1 2.8 -47.8 -59.6 1.354 1.850 1.835
C2 143.0 168.3 91.4 0.502 1.482 0.655
C3 -93.5 -53.2 -107.8 -0.194 0.428 0.656
N4 -69.8 -19.9 82.0 -1.099 0.313 -0.425
C5 41.6 79.7 -18.6 -0.785 0.545 -1.754
C6 54.0 0.5 -115.3 -0.130 -0.755 -2.049
C7 30.2 -90.6 6.0 -0.760 -1.722 -1.167
O8 -35.5 83.9 52.1 -1.683 -1.054 -0.477
C9 56.1 22.4 84.6 -0.120 -0.474 1.628
C10 51.8 8.3 50.7 0.701 -0.171 2.683
N11 -55.8 -46.0 14.5 1.583 0.969 2.773
H12 -19.9 -0.8 0.0 2.092 2.666 1.775
H13 -16.8 13.2 -35.4 0.593 2.283 -0.009
H14 30.4 -14.7 5.5 -1.736 0.849 -2.287
H15 -49.3 -50.7 -1.8 0.017 1.462 -1.806
H16 1.6 -5.2 13.8 -0.297 -0.982 -3.128
H17 -14.1 1.3 11.6 0.975 -0.695 -2.004
H18 -3.1 15.6 -14.1 -0.073 -2.298 -0.483
H19 0.4 -20.3 -17.9 -1.348 -2.453 -1.675
H20 -52.5 -72.5 -1.6 -0.677 -1.292 1.717
H21 -1.5 28.6 -40.0 0.775 -0.879 3.593

C=CCc1cccnc1CC#N

Energy above the relaxed shape: 10.1 kcal/mol

atom Fx Fy Fz x y z
C1 -0.5 -35.0 -4.1 2.590 0.062 -0.020
C2 -26.6 12.9 -3.9 2.004 1.214 0.208
C3 24.2 18.7 2.1 0.527 1.383 0.545
C4 -31.7 -43.3 -52.3 -0.250 0.147 0.599
C5 20.3 34.1 24.3 -0.527 -0.546 1.762
C6 15.3 16.1 31.4 -1.245 -1.730 1.730
C7 -27.9 -37.2 24.9 -1.664 -2.188 0.525
N8 4.0 12.6 -56.1 -1.468 -1.577 -0.601
C9 28.2 27.0 57.4 -0.781 -0.459 -0.632
C10 35.8 -15.5 -4.1 -0.538 0.198 -1.957
C11 -49.4 93.5 -6.3 -1.324 1.366 -2.140
N12 33.5 -58.4 5.8 -1.938 2.372 -2.258
H13 6.9 13.5 0.3 2.052 -0.898 0.040
H14 9.0 -1.5 -0.2 3.620 0.024 -0.307
H15 1.6 6.4 2.4 2.570 2.122 0.090
H16 -2.1 9.3 12.8 0.495 1.834 1.520
H17 0.7 -1.5 -1.6 0.081 2.118 -0.128
H18 -12.4 -20.3 -22.6 -0.153 -0.067 2.715
H19 -4.0 -7.4 -1.8 -1.444 -2.222 2.667
H20 0.5 -3.3 -3.9 -2.259 -3.090 0.497
H21 2.6 -13.0 -10.1 -0.856 -0.488 -2.718
H22 -27.8 -7.7 5.4 0.555 0.455 -2.114

CP(C)[SiH2]OCCc1ccccc1

Energy above the relaxed shape: 108.8 kcal/mol

atom Fx Fy Fz x y z
C1 58.1 -0.9 7.7 -1.936 0.502 0.825
P2 -25.9 23.8 39.5 -2.161 -0.297 -0.881
C3 -23.4 115.4 -128.5 -3.893 -0.954 -0.495
Si4 -59.2 -22.6 35.5 -1.081 -2.165 -0.453
O5 -3.8 8.7 51.9 0.500 -2.025 -0.509
C6 58.4 -147.6 -131.7 1.119 -1.267 -1.432
C7 87.4 106.0 4.9 2.353 -0.703 -1.060
C8 24.2 19.6 -117.4 2.033 0.448 -0.109
C9 -18.4 -64.6 101.0 1.768 1.797 -0.634
C10 -3.8 96.1 -205.4 1.317 2.664 0.370
C11 23.0 -51.7 52.9 1.257 2.529 1.645
C12 5.1 -135.1 69.3 1.738 1.352 2.027
C13 -24.2 131.9 106.9 2.043 0.153 1.159
H14 -1.8 -8.0 0.2 -2.454 1.462 0.900
H15 -23.8 4.9 -8.0 -0.826 0.724 0.915
H16 -17.9 4.1 -22.1 -2.031 -0.121 1.749
H17 -8.9 -6.7 8.2 -4.131 -1.467 -1.434
H18 51.4 -54.1 8.5 -4.700 -0.027 -0.476
H19 -9.0 -64.7 92.7 -3.904 -1.562 0.273
H20 15.9 11.6 -19.9 -1.566 -2.738 0.911
H21 0.8 -8.1 -11.6 -1.601 -3.128 -1.413
H22 -54.1 37.5 -11.7 0.668 -0.658 -2.132
H23 -11.3 52.3 30.7 1.442 -2.197 -2.261
H24 -46.5 -15.0 7.0 3.053 -0.250 -1.868
H25 5.2 -37.9 25.8 3.122 -1.276 -0.630
H26 0.2 17.6 -34.8 1.715 1.893 -1.666
H27 5.0 -21.8 -18.5 1.025 3.712 0.107
H28 -17.5 37.0 56.0 0.966 3.374 2.125
H29 7.8 10.2 1.6 1.686 1.039 3.072
H30 7.0 -38.0 9.3 2.380 -0.690 1.658

CN(C)/C=N\CO

Energy above the relaxed shape: 48.1 kcal/mol

atom Fx Fy Fz x y z
C1 -4.6 2.0 1.7 -1.349 -0.118 -0.139
N2 4.3 0.8 -1.3 -0.266 -0.052 0.822
C3 -0.1 -0.4 1.3 -0.650 -0.336 2.189
C4 9.0 1.8 40.1 1.060 0.071 0.529
N5 -29.1 21.5 50.2 1.732 0.115 -0.563
C6 167.1 -46.2 -151.0 0.883 0.033 -1.649
O7 -48.1 50.8 6.2 0.495 1.136 -2.321
H8 0.5 0.4 -0.6 -1.567 -1.144 -0.441
H9 -6.0 0.3 2.4 -1.118 0.485 -1.011
H10 0.3 0.3 0.5 -2.243 0.288 0.334
H11 0.1 0.1 -0.3 -1.021 -1.359 2.292
H12 0.2 0.0 -0.2 -1.439 0.346 2.507
H13 -0.1 0.0 -0.3 0.204 -0.214 2.849
H14 -0.9 -3.5 1.6 1.648 0.168 1.439
H15 -50.9 1.7 36.9 1.909 -0.347 -2.548
H16 -43.5 -24.6 10.7 0.346 -0.823 -1.880
H17 1.8 -5.3 2.2 1.135 1.841 -2.200